# Conformers (calculated, gas phase, atoms numbered as in the SMILES, hydrogens last, machine-learned potential, ±0.1 kcal/mol)

## C=CC[C@@H]1C=CCC[C@@H]1N(C)C

conformer: shape | ΔE (kcal/mol)
- 1: C1-C2-C3-C4 119°; C2-C3-C4-C5 -64°; C8-C9-N10-C11 177° | 0.00
- 2: C1-C2-C3-C4 -5°; C2-C3-C4-C5 -75°; C8-C9-N10-C11 -180° | 0.80
- 3: C1-C2-C3-C4 125°; C2-C3-C4-C5 60°; C8-C9-N10-C11 48° | 1.16
- 4: C1-C2-C3-C4 119°; C2-C3-C4-C5 -60°; C8-C9-N10-C11 -32° | 1.92

## C=CC[C@@H]1C=CCC[C@H]1N(C)C

- 1: C1-C2-C3-C4 118°; C2-C3-C4-C5 62°; C8-C9-N10-C11 49° | 0.00
- 2: C1-C2-C3-C4 118°; C2-C3-C4-C5 -68°; C8-C9-N10-C11 49° | 0.08
- 3: C1-C2-C3-C4 -111°; C2-C3-C4-C5 -67°; C8-C9-N10-C11 50° | 0.85
- 4: C1-C2-C3-C4 -112°; C2-C3-C4-C5 63°; C8-C9-N10-C11 51° | 0.93
- 5: C1-C2-C3-C4 115°; C2-C3-C4-C5 -156°; C8-C9-N10-C11 54° | 1.63